Computed tautomers (gas phase, 298.15 K, from a machine-learned potential, ±0.5 kcal/mol)

tautomer A	tautomer B	ΔH (A to B) (kcal/mol)	ΔG (A to B) (kcal/mol)	B at equilibrium (%)
CC(=O)Oc1ccc(C#N)s1	C=C(O)Oc1ccc(C#N)s1	26.0	26.4	<1